## Calculated electron affinities of radicals (gas phase, 298.15 K, ±3 kJ/mol)

| radical | anion | electron affinity (kJ/mol) |
| --- | --- | --- |
| O=C([N]c1cccnc1)NC1CC2CCCCC2O1 | O=C([N-]c1cccnc1)NC1CC2CCCCC2O1 | 276.4 |
| O=C([N]C1CC2CCCCC2O1)Nc1cccnc1 | O=C([N-]C1CC2CCCCC2O1)Nc1cccnc1 | 292.8 |